Reaction enthalpies from bond strengths (calculated, gas phase, 298.15 K, bond dissociation enthalpies in kJ/mol, ±2 kJ/mol)

O=C(O)C1CCC(F)N1 + ClCl (chlorine) -> O=C(O)C1CC(Cl)C(F)N1 + Cl (hydrogen chloride); broken C-H in O=C(O)C1CCC(F)N1 420, Cl-Cl in ClCl (chlorine) 242; formed C-Cl in O=C(O)C1CC(Cl)C(F)N1 352, H-Cl in Cl (hydrogen chloride) 431; ΔH 662 - 783 = -121 kJ/mol